# Calculated tautomeric equilibria (gas phase, 298.15 K, from a machine-learned potential, ±2 kJ/mol)

tautomer A	tautomer B	ΔH (A to B) (kJ/mol)	ΔG (A to B) (kJ/mol)	B at equilibrium (%)
CC(=O)NCC(=O)CC#N	C=C(O)NCC(O)=CC#N	123	128	<1
CC(=O)NCC(=O)CC#N	CC(=O)NCC(O)=CC#N	2	6	8
CC(=O)NCC(=O)CC#N	C=C(O)NC=C(O)CC#N	132	137	<1
CC(=O)NCC(=O)CC#N	CC(O)=NC=C(O)CC#N	59	60	<1
CSC1CCN(OC(C)=O)C(=O)C1	C=C(O)ON1CCC(SC)C=C1O	170	172	<1
CSC1CCN(OC(C)=O)C(=O)C1	CSC1C=C(O)N(OC(C)=O)CC1	61	62	<1
CSC1CCN(OC(C)=O)C(=O)C1	C=C(O)ON1CCC(SC)CC1=O	91	94	<1
C=CC=C(CC=C)C(=O)COC	C=CC=C(CC=C)C(O)=COC	31	30	<1
CCOc1sc(C(N)=O)c2c(C(N)=O)ccc(Cl)c12	CCOc1sc(C(=N)O)c2c(C(N)=O)ccc(Cl)c12	57	60	<1
CCOc1sc(C(N)=O)c2c(C(N)=O)ccc(Cl)c12	CCOc1sc(C(N)=O)c2c(C(=N)O)ccc(Cl)c12	55	57	<1
CCOc1sc(C(N)=O)c2c(C(N)=O)ccc(Cl)c12	CCOc1sc(C(=N)O)c2c(C(=N)O)ccc(Cl)c12	109	114	<1
CC(=O)Nc1cocc1Cc1ccccc1	C=C(O)Nc1cocc1Cc1ccccc1	111	113	<1
CC(=O)Nc1cocc1Cc1ccccc1	CC(O)=Nc1cocc1Cc1ccccc1	46	48	<1
COP(=O)(OC)Oc1ncccc1OC(C)=O	C=C(O)Oc1cccnc1OP(=O)(OC)OC	93	97	<1
Cc1ccc(C(C)C(=O)O)cc1	CC(=C(O)O)c1ccc(C)cc1	91	90	<1
CC(=O)Nc1nc(C(C)(C)C)cs1	CC(=O)N=c1[nH]c(C(C)(C)C)cs1	25	26	<1
CC(=O)Nc1nc(C(C)(C)C)cs1	CC(O)=Nc1nc(C(C)(C)C)cs1	18	22	<1
CC(=O)Nc1nc(C(C)(C)C)cs1	C=C(O)N=c1[nH]c(C(C)(C)C)cs1	127	129	<1
CC(=O)Nc1nc(C(C)(C)C)cs1	C=C(O)Nc1nc(C(C)(C)C)cs1	94	96	<1